Calculated conformers (gas phase, atoms numbered as in the SMILES, hydrogens last, machine-learned potential, ±0.004 eV)

**CCC/C=C\C#N**

conformer: shape | energy above the lowest (eV)
1: C1-C2-C3-C4 66°; C2-C3-C4-C5 -117° | 0.000
2: C1-C2-C3-C4 178°; C2-C3-C4-C5 116° | 0.000
3: C1-C2-C3-C4 -62°; C2-C3-C4-C5 -109° | 0.029
4: C1-C2-C3-C4 180°; C2-C3-C4-C5 0° | 0.101

**C#C[C@H]1C[C@H](S(=O)(=O)c2cn[nH]n2)[C@H](C(F)F)[C@@H](N)O1**

1: C4-C5-S6-O7 -15°; C5-S6-C9-C10 106°; C5-C14-C15-F16 147°; C14-C18-N19-H31 177°; C2 on C3 equatorial; S6 on C5 axial; C15 on C14 equatorial; N19 on C18 equatorial | 0.000
2: C4-C5-S6-O7 -85°; C5-S6-C9-C10 -87°; C5-C14-C15-F16 154°; C14-C18-N19-H31 57°; C2 on C3 equatorial; S6 on C5 axial; C15 on C14 equatorial; N19 on C18 equatorial | 0.025
3: C4-C5-S6-O7 -139°; C5-S6-C9-C10 -110°; C5-C14-C15-F16 149°; C14-C18-N19-H31 174°; C2 on C3 equatorial; S6 on C5 axial; C15 on C14 equatorial; N19 on C18 equatorial | 0.118
4: C4-C5-S6-O7 -48°; C5-S6-C9-C10 105°; C5-C14-C15-F16 -64°; C14-C18-N19-H31 -179° | 0.125
5: C4-C5-S6-O7 -60°; C5-S6-C9-C10 100°; C5-C14-C15-F16 -94°; C14-C18-N19-H31 180°; C2 on C3 equatorial; S6 on C5 axial; C15 on C14 equatorial; N19 on C18 equatorial | 0.142

**C#C[C@H]1C[C@@H](S(=O)(=O)c2cn[nH]n2)[C@H](C(F)F)[C@H](N)O1**

1: C4-C5-S6-O7 -46°; C5-S6-C9-C10 -107°; C5-C14-C15-F16 -173°; C14-C18-N19-H31 172°; C2 on C3 equatorial; S6 on C5 equatorial; C15 on C14 equatorial; N19 on C18 axial | 0.000
2: C4-C5-S6-O7 -174°; C5-S6-C9-C10 120°; C5-C14-C15-F16 -171°; C14-C18-N19-H31 170°; C2 on C3 equatorial; S6 on C5 equatorial; C15 on C14 equatorial; N19 on C18 axial | 0.021
3: C4-C5-S6-O7 50°; C5-S6-C9-C10 -103°; C5-C14-C15-F16 -52°; C14-C18-N19-H31 171°; C2 on C3 equatorial; S6 on C5 equatorial; C15 on C14 equatorial; N19 on C18 axial | 0.044
4: C4-C5-S6-O7 -41°; C5-S6-C9-C10 -126°; C5-C14-C15-F16 -172°; C14-C18-N19-H31 52°; C2 on C3 equatorial; S6 on C5 equatorial; C15 on C14 equatorial; N19 on C18 axial | 0.045

**C=C[C@H](Br)OC(=O)CCCO**

1: C1-C2-C3-Br4 -112°; C2-C3-O5-C6 -158°; C3-O5-C6-O7 3°; O5-C6-C8-C9 169°; C6-C8-C9-C10 -69° | 0.000
2: C1-C2-C3-Br4 -113°; C2-C3-O5-C6 -158°; C3-O5-C6-O7 3°; O5-C6-C8-C9 -173°; C6-C8-C9-C10 70° | 0.002
3: C1-C2-C3-Br4 -7°; C2-C3-O5-C6 -152°; C3-O5-C6-O7 3°; O5-C6-C8-C9 -158°; C6-C8-C9-C10 77° | 0.030
4: C1-C2-C3-Br4 -121°; C2-C3-O5-C6 -103°; C3-O5-C6-O7 -1°; O5-C6-C8-C9 -91°; C6-C8-C9-C10 -49°; hydrogen bond O11-H···O7 2.20 Å | 0.046
5: C1-C2-C3-Br4 -10°; C2-C3-O5-C6 -153°; C3-O5-C6-O7 3°; O5-C6-C8-C9 170°; C6-C8-C9-C10 -70° | 0.057

**C=CC/C=C/C=C\C=C/C#CC**

1: C1-C2-C3-C4 117°; C2-C3-C4-C5 117°; C4-C5-C6-C7 -179°; C6-C7-C8-C9 -180° | 0.000
2: C1-C2-C3-C4 117°; C2-C3-C4-C5 -11°; C4-C5-C6-C7 -180°; C6-C7-C8-C9 -180° | 0.006
3: C1-C2-C3-C4 9°; C2-C3-C4-C5 -116°; C4-C5-C6-C7 -179°; C6-C7-C8-C9 -179° | 0.007
4: C1-C2-C3-C4 -10°; C2-C3-C4-C5 116°; C4-C5-C6-C7 180°; C6-C7-C8-C9 179° | 0.007
5: C1-C2-C3-C4 -120°; C2-C3-C4-C5 118°; C4-C5-C6-C7 180°; C6-C7-C8-C9 -180° | 0.022

**C=CC/C=C/C=C\C=C\C#CC**

1: C1-C2-C3-C4 -117°; C2-C3-C4-C5 10°; C4-C5-C6-C7 180°; C6-C7-C8-C9 -180° | 0.000
2: C1-C2-C3-C4 11°; C2-C3-C4-C5 -116°; C4-C5-C6-C7 -179°; C6-C7-C8-C9 -180° | 0.001
3: C1-C2-C3-C4 9°; C2-C3-C4-C5 -116°; C4-C5-C6-C7 -180°; C6-C7-C8-C9 -180° | 0.001
4: C1-C2-C3-C4 -115°; C2-C3-C4-C5 -118°; C4-C5-C6-C7 -41°; C6-C7-C8-C9 175° | 0.127